Conformers, calculated (gas phase, atoms numbered as in the SMILES, hydrogens last, from a machine-learned potential, ±0.1 kcal/mol):

C[Si](C)(C)OCCc1ccccc1:

conformer,shape,energy above the lowest (kcal/mol)
1,C1-Si2-O5-C6 163°; Si2-O5-C6-C7 -125°; O5-C6-C7-C8 63°; C6-C7-C8-C9 87°,0.00
2,C1-Si2-O5-C6 -60°; Si2-O5-C6-C7 -180°; O5-C6-C7-C8 -180°; C6-C7-C8-C9 88°,1.32

C[Si](C)(C)OCN(c1nn[nH]n1)S(=O)(=O)c1ncsn1:

conformer,shape,energy above the lowest (kcal/mol)
1,C1-Si2-O5-C6 -3°; Si2-O5-C6-N7 -123°; O5-C6-N7-C8 80°; C6-N7-C8-N9 -15°; C6-N7-S13-O14 -172°,0.00
2,C1-Si2-O5-C6 -164°; Si2-O5-C6-N7 -83°; O5-C6-N7-C8 -84°; C6-N7-C8-N9 -156°; C6-N7-S13-O14 -143°,0.99
3,C1-Si2-O5-C6 45°; Si2-O5-C6-N7 84°; O5-C6-N7-C8 84°; C6-N7-C8-N9 -16°; C6-N7-S13-O14 10°,1.24
4,C1-Si2-O5-C6 63°; Si2-O5-C6-N7 -150°; O5-C6-N7-C8 -83°; C6-N7-C8-N9 14°; C6-N7-S13-O14 35°,1.32
5,C1-Si2-O5-C6 -151°; Si2-O5-C6-N7 133°; O5-C6-N7-C8 76°; C6-N7-C8-N9 28°; C6-N7-S13-O14 -148°,1.95

C[Si](C)(C)OCc1cncs1:

conformer,shape,energy above the lowest (kcal/mol)
1,C1-Si2-O5-C6 41°; Si2-O5-C6-C7 66°; O5-C6-C7-C8 -116°,0.00
2,C1-Si2-O5-C6 -60°; Si2-O5-C6-C7 179°; O5-C6-C7-C8 -126°,1.25
3,C1-Si2-O5-C6 60°; Si2-O5-C6-C7 180°; O5-C6-C7-C8 0°,1.84

C[Si](C)(C)OCc1cnnnc1:

conformer,shape,energy above the lowest (kcal/mol)
1,C1-Si2-O5-C6 -56°; Si2-O5-C6-C7 -175°; O5-C6-C7-C8 -179°,0.00
2,C1-Si2-O5-C6 173°; Si2-O5-C6-C7 -97°; O5-C6-C7-C8 -19°,0.23
3,C1-Si2-O5-C6 58°; Si2-O5-C6-C7 -101°; O5-C6-C7-C8 171°,0.25

C[Si](C)(C)OCc1ncc[nH]1:

conformer,shape,energy above the lowest (kcal/mol)
1,C1-Si2-O5-C6 61°; Si2-O5-C6-C7 -180°; O5-C6-C7-N8 180°,0.00
2,C1-Si2-O5-C6 -177°; Si2-O5-C6-C7 87°; O5-C6-C7-N8 -144°,0.00
3,C1-Si2-O5-C6 69°; Si2-O5-C6-C7 92°; O5-C6-C7-N8 -151°,0.02
4,C1-Si2-O5-C6 60°; Si2-O5-C6-C7 171°; O5-C6-C7-N8 -176°,0.03

C[Si](C)(C)OCn1nnc(SCF)n1:

conformer,shape,energy above the lowest (kcal/mol)
1,C1-Si2-O5-C6 43°; Si2-O5-C6-N7 62°; O5-C6-N7-N8 -102°; N9-C10-S11-C12 16°; C10-S11-C12-F13 80°,0.00
2,C1-Si2-O5-C6 -41°; Si2-O5-C6-N7 -63°; O5-C6-N7-N8 101°; N9-C10-S11-C12 14°; C10-S11-C12-F13 80°,0.13
3,C1-Si2-O5-C6 47°; Si2-O5-C6-N7 58°; O5-C6-N7-N8 -106°; N9-C10-S11-C12 165°; C10-S11-C12-F13 -76°,0.22
4,C1-Si2-O5-C6 29°; Si2-O5-C6-N7 75°; O5-C6-N7-N8 93°; N9-C10-S11-C12 -177°; C10-S11-C12-F13 77°,0.26
5,C1-Si2-O5-C6 -40°; Si2-O5-C6-N7 -65°; O5-C6-N7-N8 101°; N9-C10-S11-C12 177°; C10-S11-C12-F13 -79°,0.37